Geometry, calculated (gas phase, Å, at the energy minimum)

33
C12H15N5Si
H -0.923 -4.372 -1.568
C -1.976 -0.346 -1.110
C 2.579 2.545 2.722
H -0.258 -2.838 -2.167
C 0.265 1.495 1.021
C -0.805 -3.735 -2.440
H -2.417 3.569 1.242
C -2.410 -1.203 -1.843
Si 2.045 1.177 1.569
H 3.116 2.109 -0.460
H 4.145 0.889 0.294
H 1.952 2.586 3.614
H -3.322 1.803 -0.283
N -3.916 -3.512 -4.020
H 1.678 -1.245 1.780
H 2.543 3.521 2.236
C -0.503 2.595 1.412
H 3.103 -0.751 2.703
C -1.487 0.684 -0.241
N -2.102 -3.345 -2.950
C -2.316 1.754 0.106
C -2.840 -2.249 -2.689
N -3.980 -2.339 -3.355
H -0.081 3.339 2.074
C -1.807 2.726 0.950
H 2.740 0.397 -0.660
H 1.486 -0.455 3.346
N -2.800 -4.124 -3.785
H -0.283 -4.273 -3.223
N -0.229 0.548 0.198
C 3.114 1.142 0.043
H 3.606 2.379 3.051
C 2.083 -0.472 2.434

Structure: Cn1nnnc1C#Cc1cccc([Si](C)(C)C)n1

26
C9H11FN4O
C 0.893 2.698 -1.072
N 2.074 -2.502 0.684
H -0.703 3.276 0.407
F 1.979 1.107 -2.577
H -1.975 1.651 1.824
C 0.004 -0.774 -1.785
C 1.066 1.509 -1.697
H -2.989 2.155 0.448
H -0.997 -1.110 -1.526
H 1.896 -1.615 -1.673
C -0.710 1.254 -0.425
N 0.979 -1.679 -1.260
N 0.042 -1.653 0.964
C 1.707 -2.604 2.013
N 0.102 0.608 -1.327
O -1.744 0.542 0.090
C -0.270 2.533 -0.238
H 1.501 3.576 -1.182
H 2.363 -3.048 2.739
C -2.561 1.301 0.973
H -3.348 0.637 1.309
C 0.466 -2.083 2.213
C 1.054 -1.925 0.102
H -0.775 -1.093 0.774
H 0.097 -0.779 -2.867
H -0.148 -1.979 3.088

Structure: COc1ccc(F)n1CNc1ncc[nH]1

19
C6H11NO
H -3.763 1.545 1.406
C -2.231 0.513 0.183
C 2.252 -0.997 -0.407
N 1.537 -1.680 -1.481
H 3.290 -0.874 -0.716
H 2.249 0.918 0.552
H -2.975 0.185 -0.535
C -2.710 1.311 1.318
H 0.568 -1.809 -1.218
H 1.924 -2.600 -1.638
C -0.850 0.645 -0.334
O -2.385 -0.071 1.474
H 0.094 -0.181 1.325
H -0.749 1.075 -1.324
H 1.644 0.933 -1.109
C 0.233 0.268 0.346
H -2.017 1.995 1.789
C 1.633 0.377 -0.171
H 2.256 -1.552 0.540

Structure: NCC/C=C/[C@@H]1CO1

41
C13H25NS2
C 1.353 2.457 2.544
C -0.728 -1.505 3.443
H -0.286 -2.180 4.174
H 1.507 -0.167 0.271
H 0.237 -1.151 -0.923
H 0.304 -2.173 -3.128
H -1.161 2.729 -2.027
C 0.350 1.548 -0.239
H 1.124 2.235 -0.592
H 0.581 2.124 3.238
S -1.595 -0.613 0.473
H -1.082 -2.039 -4.203
H -1.884 1.367 -2.877
H 2.750 1.663 1.121
H -0.664 0.679 2.222
C 1.925 1.298 1.737
C -1.481 1.693 -1.921
H 2.339 0.554 2.419
C -0.685 -0.594 -1.094
N 0.285 -1.110 2.480
H -0.761 0.390 -4.397
H -0.416 2.164 0.239
C -0.300 0.850 -1.453
H 0.066 -2.801 1.212
C -0.193 -0.078 1.595
H -2.338 -0.778 -2.477
H 1.655 -2.004 1.162
H -1.755 -2.297 -1.825
H -2.278 1.646 -1.177
C -1.435 -1.324 -2.200
C -0.527 -1.525 -3.414
C 0.035 -0.227 -3.979
H -1.099 -0.625 3.966
H -1.578 -2.015 2.969
C 0.826 -2.280 1.810
H 0.741 -0.433 -4.783
H 2.138 2.926 3.136
C 0.934 0.596 0.800
H 1.205 -2.968 2.563
H 0.922 3.225 1.902
S 0.968 0.745 -2.769

Structure: CC[C@@H]1C[C@@]2(C)SCCC[C@@H]2S[C@H]1N(C)C

41
C13H25NS2
C -1.409 0.820 -0.279
H 1.289 -2.797 2.719
H 0.138 4.316 -1.729
H -2.941 2.386 -0.345
H 0.449 -0.476 2.059
C 3.026 -0.772 2.247
C 0.064 3.250 -1.501
H 2.850 -3.275 2.027
H 1.379 -2.451 -0.935
H -0.567 1.613 1.507
C -0.311 1.623 0.441
H -1.990 3.129 -2.172
N 2.157 -1.459 1.301
S 1.335 0.877 0.303
H -2.891 1.467 1.161
H -0.842 -3.622 -1.338
C -0.505 -2.763 -1.922
C 1.897 -2.802 1.800
H -0.024 -3.142 -2.822
H -2.153 -1.187 -0.413
H -1.144 3.590 0.245
H -3.565 0.741 -0.308
H -1.387 -2.205 -2.237
H 0.745 -1.021 -1.705
H -0.809 2.742 -3.416
H 2.546 -0.651 3.231
H -0.384 -2.363 0.773
C 0.459 -1.895 -1.124
C -1.414 -0.647 0.183
H 3.936 -1.354 2.376
C 0.922 -0.718 1.088
C -1.033 2.637 -2.356
C -0.211 3.082 -0.010
H 0.578 3.565 0.569
H 3.292 0.212 1.874
H -1.811 -0.629 1.205
S -1.192 0.855 -2.093
H 1.019 2.792 -1.759
C -0.107 -1.454 0.227
C -2.783 1.396 0.076
H 1.392 -3.409 1.053

Structure: CC[C@@H]1C[C@]2(C)SCCC[C@@H]2S[C@@H]1N(C)C